# Isomers (calculated, gas phase, 298.15 K)

## C10H14N2O (±0.6 kcal/mol)

isomer: relative enthalpy (kcal/mol)
CCCNC(=O)c1cccc(N)c1: 0.0
CCc1cccc(C(=O)NCN)c1: 2.0
Cc1cccc(C(=O)NCCN)c1: 3.5

## C10H7N3O3 (±0.7 kcal/mol)

CC(=O)c1ccc2cnc([N+](=O)[O-])nc2c1: 4.3
N#CC(O)(C#N)Cc1ccc([N+](=O)[O-])cc1: 25.8
O=Cc1cccc(CC(=O)c2nnno2)c1: 0.0

## C4H5BrO2S (±0.18 kcal/mol)

O=C(/C=C(\O)S)CBr: 0.0
O=C(/C=C(/O)S)CBr: 6.3

## C14H20N4O3S (±0.3 kcal/mol)

COC(=O)[C@@H]1CC[C@@H]2C[C@@H](CN)[C@H](C(=O)c3nnns3)C[C@H]21: 3.4
COC(=O)[C@@H]1CC[C@@H]2C[C@@H](CN)[C@@H](C(=O)c3nnns3)C[C@H]21: 0.0
COC(=O)[C@@H]1CC[C@@H]2C[C@@H](CN)[C@@H](C(=O)c3nnns3)C[C@@H]21: 3.1
COC(=O)[C@@H]1CC[C@@H]2C[C@@H](CN)[C@H](C(=O)c3nnns3)C[C@@H]21: 1.8